# Geometry and vibrations (computed, gas phase, Å, at the energy minimum)

## Brc1cccc(/C=C/c2ccco2)c1, C12H9BrO

Harmonic vibrations (cm^-1): 14, 58, 58, 112, 134, 167, 253, 265, 318, 324, 327, 436, 484, 553, 588, 603, 671, 680, 699, 748, 778, 788, 812, 862, 880, 891, 899, 906, 919, 949, 982, 993, 1011, 1033, 1097, 1105, 1114, 1185, 1187, 1224, 1230, 1280, 1304, 1322, 1336, 1343, 1428, 1458, 1503, 1533, 1601, 1615, 1639, 1692, 3168, 3182, 3182, 3199, 3207, 3218, 3258, 3270, 3292
Zero-point energy: 457 kJ/mol
Entropy at 298.15 K (vibrations below 60 cm^-1 counted as 60): 468.1 J/(mol K)
Rotational constants (GHz): 1.232, 0.181, 0.158

23
Brc1cccc(/C=C/c2ccco2)c1
C 2.542 -0.269 -0.599
H -3.851 -2.380 -2.335
C 1.403 0.186 0.072
H 4.949 1.436 1.086
H 2.427 -0.975 -1.410
H -3.921 0.437 0.938
H -1.158 0.741 0.998
C -1.093 0.038 0.177
H 0.101 -1.015 -1.172
C -2.360 -0.470 -0.276
C 3.809 0.174 -0.241
C -3.637 -0.226 0.140
H -5.565 -1.083 -0.650
Br 3.035 2.768 2.880
C 0.093 -0.308 -0.351
H 0.716 1.478 1.669
C 3.971 1.082 0.798
H 4.678 -0.188 -0.772
C -3.675 -1.679 -1.541
C 2.836 1.531 1.464
O -2.374 -1.362 -1.308
C 1.566 1.101 1.121
C -4.492 -1.017 -0.687

## Brc1cccc(/C=C\c2ccco2)c1, C12H9BrO

Harmonic vibrations (cm^-1): 19, 33, 57, 122, 176, 185, 215, 263, 309, 322, 433, 467, 512, 541, 606, 617, 664, 678, 703, 748, 759, 766, 806, 832, 878, 888, 901, 918, 928, 963, 985, 994, 1014, 1040, 1094, 1113, 1115, 1168, 1184, 1190, 1222, 1245, 1280, 1296, 1332, 1407, 1448, 1450, 1509, 1528, 1607, 1615, 1639, 1683, 3159, 3182, 3183, 3199, 3205, 3216, 3263, 3276, 3293
Zero-point energy: 457 kJ/mol
Entropy at 298.15 K (vibrations below 60 cm^-1 counted as 60): 461.7 J/(mol K)
Rotational constants (GHz): 0.763, 0.306, 0.239

23
Brc1cccc(/C=C\c2ccco2)c1
C -1.692 -0.722 -0.581
C -0.383 -0.119 1.458
C 0.478 -2.749 1.738
H -2.566 -1.351 -0.695
C -0.363 -2.399 0.688
H 0.809 -3.772 1.846
C 0.486 2.921 -2.616
H -0.718 0.904 1.363
H 1.548 -2.054 3.477
H 0.464 3.750 -3.297
H -0.686 -3.150 -0.019
C 0.452 -0.486 2.502
H 1.304 0.655 -0.409
O -0.649 2.186 -2.538
C 0.843 1.300 -1.134
H -2.323 0.422 -2.200
C -1.541 0.278 -1.465
C 1.434 2.425 -1.782
C 0.897 -1.793 2.656
C -0.428 1.191 -1.622
H 2.428 2.811 -1.645
C -0.788 -1.078 0.527
Br 0.994 0.829 3.747

## C#C/C=C\c1cccc(-c2ccc(OC)cc2)c1, C17H14O

Harmonic vibrations (cm^-1): 18, 42, 53, 70, 100, 122, 157, 176, 206, 252, 270, 286, 296, 340, 372, 423, 425, 434, 480, 501, 520, 544, 582, 619, 628, 645, 649, 696, 708, 735, 742, 764, 808, 816, 825, 848, 873, 923, 928, 955, 975, 981, 986, 994, 1016, 1029, 1067, 1087, 1117, 1131, 1183, 1188, 1197, 1200, 1213, 1258, 1282, 1302, 1322, 1332, 1339, 1356, 1439, 1442, 1472, 1481, 1506, 1516, 1519, 1558, 1616, 1627, 1648, 1658, 1663, 2147, 3021, 3089, 3156, 3158, 3175, 3178, 3180, 3182, 3187, 3202, 3205, 3219, 3224, 3458
Zero-point energy: 672 kJ/mol
Entropy at 298.15 K (vibrations below 60 cm^-1 counted as 60): 530.2 J/(mol K)
Rotational constants (GHz): 0.781, 0.218, 0.174

32
C#C/C=C\c1cccc(-c2ccc(OC)cc2)c1
H -0.739 -0.736 1.456
H 1.460 -0.248 1.160
H -2.928 0.297 1.964
H 4.945 -1.612 0.531
H 0.262 -0.911 -2.889
H -0.798 1.092 -2.410
C 3.893 -1.264 2.271
C -2.497 1.477 -1.174
H -2.970 2.096 -1.921
C -1.261 0.895 -1.453
C -2.445 0.462 1.011
C -1.219 -0.106 0.719
H -5.208 2.022 -1.400
C 0.711 -0.509 -0.825
C -4.965 2.586 -0.497
H -4.370 3.460 -0.766
O -4.290 1.777 0.445
H 0.968 -0.574 4.416
C 2.925 -1.203 -0.083
C 1.675 -0.630 0.175
C 3.206 -1.638 -1.384
H 4.174 -2.071 -1.601
H 4.801 -1.427 2.837
C -0.601 0.099 -0.522
H -5.881 2.907 -0.014
C -3.092 1.260 0.064
C 2.253 -1.527 -2.387
C 2.738 -0.990 3.055
C 1.010 -0.972 -2.111
C 3.969 -1.360 0.929
H 2.475 -1.881 -3.383
C 1.801 -0.772 3.788

## C#C/C=C\c1cccc(CCl)c1, C11H9Cl

Harmonic vibrations (cm^-1): 4, 22, 90, 120, 156, 194, 273, 291, 337, 387, 423, 479, 508, 557, 620, 628, 648, 700, 724, 731, 762, 771, 821, 902, 927, 929, 937, 985, 996, 1005, 1018, 1116, 1171, 1177, 1194, 1251, 1267, 1298, 1341, 1353, 1444, 1480, 1496, 1522, 1628, 1652, 1660, 2151, 3097, 3158, 3160, 3176, 3180, 3182, 3204, 3215, 3461
Zero-point energy: 425 kJ/mol
Entropy at 298.15 K (vibrations below 60 cm^-1 counted as 60): 441.4 J/(mol K)
Rotational constants (GHz): 0.967, 0.629, 0.399

21
C#C/C=C\c1cccc(CCl)c1
C 1.800 2.392 -0.599
H 3.095 -0.660 0.192
H -2.499 -2.244 0.731
C 2.650 1.283 -0.337
C -2.714 0.163 -0.491
Cl -3.243 1.404 0.698
C 0.858 -1.806 0.776
H -0.421 -3.387 1.448
C -1.467 -0.527 -0.040
H 3.710 1.491 -0.404
C 1.137 3.378 -0.820
C -1.537 -1.775 0.574
C 2.283 0.031 0.001
H -2.565 0.691 -1.427
C 0.949 -0.543 0.175
H 1.766 -2.307 1.087
C -0.371 -2.415 0.979
C -0.232 0.082 -0.235
H -3.541 -0.532 -0.592
H 0.533 4.231 -1.005
H -0.193 1.050 -0.712

## C#C/C=C/c1cccc(F)c1, C10H7F

Harmonic vibrations (cm^-1): 37, 84, 94, 206, 230, 253, 363, 407, 415, 469, 496, 524, 602, 618, 624, 656, 693, 776, 792, 850, 885, 910, 979, 986, 991, 1018, 1028, 1098, 1172, 1184, 1255, 1301, 1323, 1339, 1346, 1485, 1522, 1633, 1658, 1669, 2155, 3168, 3178, 3186, 3204, 3213, 3223, 3464
Zero-point energy: 351 kJ/mol
Entropy at 298.15 K (vibrations below 60 cm^-1 counted as 60): 408.2 J/(mol K)
Rotational constants (GHz): 2.777, 0.523, 0.440

18
C#C/C=C/c1cccc(F)c1
C -0.795 0.774 0.754
F -2.286 1.524 2.392
C 2.542 1.261 -3.768
H -0.771 1.778 0.357
C 0.964 1.059 -1.674
C -1.580 0.515 1.856
C -0.138 -1.541 0.760
C 0.801 -0.084 -0.986
H 1.345 -0.960 -1.316
H -0.988 -2.762 2.303
C -1.673 -0.739 2.438
H 0.440 1.962 -1.387
C -0.055 -0.270 0.186
H -2.300 -0.887 3.304
C -0.937 -1.773 1.872
H 3.179 1.339 -4.613
H 0.432 -2.352 0.327
C 1.819 1.156 -2.806

## C#C/C=C\c1cccc(OC(C)=O)c1, C12H10O2

Harmonic vibrations (cm^-1): 16, 29, 53, 85, 103, 130, 153, 199, 269, 294, 327, 364, 423, 429, 496, 506, 539, 594, 616, 624, 649, 680, 697, 731, 759, 781, 808, 873, 915, 920, 950, 984, 992, 1004, 1020, 1036, 1071, 1111, 1170, 1185, 1250, 1251, 1266, 1318, 1347, 1409, 1444, 1480, 1482, 1487, 1520, 1624, 1655, 1657, 1822, 2149, 3067, 3142, 3159, 3179, 3182, 3184, 3201, 3222, 3236, 3460
Zero-point energy: 483 kJ/mol
Entropy at 298.15 K (vibrations below 60 cm^-1 counted as 60): 483.8 J/(mol K)
Rotational constants (GHz): 1.000, 0.462, 0.332

24
C#C/C=C\c1cccc(OC(C)=O)c1
C -0.117 -2.720 -1.239
H -0.346 -4.618 -0.418
C 0.215 3.291 2.469
C 0.103 1.537 -1.535
C -0.594 -3.216 1.151
C 0.649 2.559 1.236
H 0.165 2.612 -1.613
O 1.694 2.689 0.665
H 0.043 -3.196 -2.199
O -0.333 1.701 0.839
H -0.358 -0.849 0.825
C 0.243 0.723 -2.650
H 1.011 3.950 2.795
H 0.275 -1.283 -3.402
C 0.167 -0.658 -2.526
C -0.109 0.935 -0.302
H -0.030 2.576 3.251
C -0.814 -3.008 2.321
C -0.345 -3.556 -0.207
C -0.051 -1.260 -1.281
C -0.188 -0.436 -0.157
H 0.411 1.169 -3.620
H -1.006 -2.807 3.345
H -0.684 3.864 2.252